Calculated bond lengths and angles (gas phase, atoms numbered as in the SMILES, hydrogens last):

CP(C)c1c[nH]nn1

bond: length (Å)
- C1-P2: 1.836
- P2-C3: 1.836
- P2-C4: 1.814
- C4:C5: 1.373
- C5:N6: 1.348
- N6:N7: 1.344
- N7:N8: 1.298
- N8:C4: 1.374
- C1-H9: 1.090
- C1-H10: 1.089
- C1-H11: 1.089
- C3-H12: 1.090
- C3-H13: 1.089
- C3-H14: 1.089
- C5-H15: 1.074
- N6-H16: 1.004

angle: value (degrees)
- C1-P2-C3: 98.9
- C1-P2-C4: 98.8
- C3-P2-C4: 98.8
- P2-C4-C5: 128.2
- P2-C4-N8: 124.4
- C5-C4-N8: 107.5
- C4-C5-N6: 104.5
- C5-N6-N7: 111.4
- N6-N7-N8: 107.0
- N7-N8-C4: 109.6

CP(C)c1cc(C(=O)c2cncnn2)nnn1

bond: length (Å)
- C1-P2: 1.827
- P2-C3: 1.839
- P2-C4: 1.830
- C4:C5: 1.392
- C5:C6: 1.376
- C6-C7: 1.497
- C7=O8: 1.212
- C7-C9: 1.492
- C9:C10: 1.396
- C10:N11: 1.322
- N11:C12: 1.339
- C12:N13: 1.331
- N13:N14: 1.329
- C6:N15: 1.340
- N15:N16: 1.316
- N16:N17: 1.326
- N17:C4: 1.343
- N14:C9: 1.328
- C1-H18: 1.089
- C1-H19: 1.090
- C1-H20: 1.087
- C3-H21: 1.089
- C3-H22: 1.089
- C3-H23: 1.090
- C5-H24: 1.081
- C10-H25: 1.082
- C12-H26: 1.080

angle: value (degrees)
- C1-P2-C3: 100.5
- C1-P2-C4: 100.0
- C3-P2-C4: 98.6
- P2-C4-C5: 122.0
- P2-C4-N17: 117.7
- C5-C4-N17: 120.2
- C4-C5-C6: 115.4
- C5-C6-C7: 121.1
- C5-C6-N15: 122.7
- C7-C6-N15: 116.1
- C6-C7-O8: 120.8
- C6-C7-C9: 118.4
- O8-C7-C9: 120.8
- C7-C9-C10: 120.9

CP(C)c1cc(C(F)F)ccc1Oc1cnncc1C(F)F

bond: length (Å)
- C1-P2: 1.832
- P2-C3: 1.838
- P2-C4: 1.834
- C4:C5: 1.397
- C5:C6: 1.392
- C6-C7: 1.502
- C7-F8: 1.357
- C7-F9: 1.358
- C6:C10: 1.391
- C10:C11: 1.389
- C11:C12: 1.384
- C12-O13: 1.394
- O13-C14: 1.358
- C14:C15: 1.396
- C15:N16: 1.329
- N16:N17: 1.330
- N17:C18: 1.332
- C18:C19: 1.390
- C19-C20: 1.497
- C20-F21: 1.361
- C20-F22: 1.354
- C12:C4: 1.395
- C19:C14: 1.381
- C1-H23: 1.091
- C1-H24: 1.089
- C1-H25: 1.089
- C3-H26: 1.090
- C3-H27: 1.090
- C3-H28: 1.088
- C5-H29: 1.080
- C7-H30: 1.090
- C10-H31: 1.080
- C11-H32: 1.081
- C15-H33: 1.081
- C18-H34: 1.080
- C20-H35: 1.089

angle: value (degrees)
- C1-P2-C3: 99.4
- C1-P2-C4: 100.9
- C3-P2-C4: 99.6
- P2-C4-C5: 124.6
- P2-C4-C12: 118.6
- C5-C4-C12: 116.7
- C4-C5-C6: 121.2
- C5-C6-C7: 120.0
- C5-C6-C10: 120.4
- C7-C6-C10: 119.5
- C6-C7-F8: 110.7
- C6-C7-F9: 110.3
- F8-C7-F9: 107.5
- C6-C10-C11: 119.5

CP(C)c1cc(C(N)=O)cc(S(N)(=O)=O)c1

bond: length (Å)
- C1-P2: 1.832
- P2-C3: 1.840
- P2-C4: 1.830
- C4:C5: 1.393
- C5:C6: 1.396
- C6-C7: 1.499
- C7-N8: 1.362
- C7=O9: 1.216
- C6:C10: 1.390
- C10:C11: 1.391
- C11-S12: 1.762
- S12-N13: 1.641
- S12=O14: 1.427
- S12=O15: 1.428
- C11:C16: 1.386
- C16:C4: 1.400
- C1-H17: 1.089
- C1-H18: 1.090
- C1-H19: 1.090
- C3-H20: 1.090
- C3-H21: 1.090
- C3-H22: 1.089
- C5-H23: 1.080
- N8-H24: 1.004
- N8-H25: 1.002
- C10-H26: 1.080
- N13-H27: 1.009
- N13-H28: 1.009
- C16-H29: 1.082

angle: value (degrees)
- C1-P2-C3: 99.3
- C1-P2-C4: 101.4
- C3-P2-C4: 98.7
- P2-C4-C5: 124.0
- P2-C4-C16: 117.6
- C5-C4-C16: 118.3
- C4-C5-C6: 121.3
- C5-C6-C7: 117.2
- C5-C6-C10: 120.0
- C7-C6-C10: 122.8
- C6-C7-N8: 116.2
- C6-C7-O9: 121.5
- N8-C7-O9: 122.3
- C6-C10-C11: 118.7

CP(C)c1cc(/C=C/[C@H]2CCC[C@H]3CCCCC[C@@H]3C2)nnn1

bond: length (Å)
- C1-P2: 1.836
- P2-C3: 1.834
- P2-C4: 1.847
- C4:C5: 1.382
- C5:C6: 1.389
- C6-C7: 1.463
- C7=C8: 1.338
- C8-C9: 1.494
- C9-C10: 1.538
- C10-C11: 1.529
- C11-C12: 1.530
- C12-C13: 1.531
- C13-C14: 1.535
- C14-C15: 1.530
- C15-C16: 1.525
- C16-C17: 1.527
- C17-C18: 1.531
- C18-C19: 1.533
- C19-C20: 1.540
- C6:N21: 1.345
- N21:N22: 1.317
- N22:N23: 1.324
- N23:C4: 1.343
- C20-C9: 1.538
- C19-C13: 1.541
- C1-H24: 1.089
- C1-H25: 1.089
- C1-H26: 1.090
- C3-H27: 1.090
- C3-H28: 1.089
- C3-H29: 1.089
- C5-H30: 1.082
- C7-H31: 1.084
- C8-H32: 1.086
- C9-H33: 1.094
- C10-H34: 1.091
- C10-H35: 1.094
- C11-H36: 1.091
- C11-H37: 1.094
- C12-H38: 1.093
- C12-H39: 1.096
- C13-H40: 1.097
- C14-H41: 1.094
- C14-H42: 1.093
- C15-H43: 1.095
- C15-H44: 1.092
- C16-H45: 1.092
- C16-H46: 1.094
- C17-H47: 1.091
- C17-H48: 1.094
- C18-H49: 1.093
- C18-H50: 1.092
- C19-H51: 1.096
- C20-H52: 1.092
- C20-H53: 1.092

angle: value (degrees)
- C1-P2-C3: 99.1
- C1-P2-C4: 97.8
- C3-P2-C4: 98.7
- P2-C4-C5: 121.2
- P2-C4-N23: 118.1
- C5-C4-N23: 120.7
- C4-C5-C6: 116.9
- C5-C6-C7: 121.8
- C5-C6-N21: 120.1
- C7-C6-N21: 118.1
- C6-C7-C8: 123.7
- C7-C8-C9: 124.7
- C8-C9-C10: 109.2
- C8-C9-C20: 110.2

CP(C)c1cc(/C=N/O)c2cncnc2n1

bond: length (Å)
- C1-P2: 1.842
- P2-C3: 1.826
- P2-C4: 1.833
- C4:C5: 1.423
- C5:C6: 1.372
- C6-C7: 1.464
- C7=N8: 1.278
- N8-O9: 1.392
- C6:C10: 1.431
- C10:C11: 1.415
- C11:N12: 1.316
- N12:C13: 1.355
- C13:N14: 1.311
- N14:C15: 1.355
- C15:N16: 1.363
- N16:C4: 1.315
- C15:C10: 1.413
- C1-H17: 1.089
- C1-H18: 1.089
- C1-H19: 1.090
- C3-H20: 1.087
- C3-H21: 1.089
- C3-H22: 1.090
- C5-H23: 1.083
- C7-H24: 1.088
- O9-H25: 0.960
- C11-H26: 1.079
- C13-H27: 1.082

angle: value (degrees)
- C1-P2-C3: 100.3
- C1-P2-C4: 98.9
- C3-P2-C4: 100.0
- P2-C4-C5: 118.7
- P2-C4-N16: 118.4
- C5-C4-N16: 122.9
- C4-C5-C6: 120.8
- C5-C6-C7: 116.4
- C5-C6-C10: 117.1
- C7-C6-C10: 126.5
- C6-C7-N8: 123.5
- C7-N8-O9: 110.0
- C6-C10-C11: 125.9
- C6-C10-C15: 118.0